## Conformers (calculated, isolated molecules, atoms numbered as in the SMILES, hydrogens last, ±0.4 kJ/mol)

### C[C@@H](c1nc(NN)no1)[C@@H]1CC[C@@H](Sc2cc[nH]n2)C1

conformer,shape,energy above the lowest (kJ/mol)
1,C1-C2-C3-N4 55°; N4-C5-N6-N7 -166°; C5-N6-N7-H26 -85°; C1-C2-C10-C11 -53°; C12-C13-S14-C15 -165°,0.00
2,C1-C2-C3-N4 -117°; N4-C5-N6-N7 -165°; C5-N6-N7-H26 32°; C1-C2-C10-C11 180°; C12-C13-S14-C15 -68°,9.32
3,C1-C2-C3-N4 36°; N4-C5-N6-N7 166°; C5-N6-N7-H26 83°; C1-C2-C10-C11 -65°; C12-C13-S14-C15 66°,13.11
4,C1-C2-C3-N4 135°; N4-C5-N6-N7 165°; C5-N6-N7-H26 85°; C1-C2-C10-C11 62°; C12-C13-S14-C15 -71°,14.97

### C[C@@H](c1nc(NN)no1)[C@@H]1CC[C@H](Sc2cc[nH]n2)C1

conformer,shape,energy above the lowest (kJ/mol)
1,C1-C2-C3-N4 -133°; N4-C5-N6-N7 166°; C5-N6-N7-H26 -32°; C1-C2-C10-C11 -58°; C12-C13-S14-C15 -50°; hydrogen bond N18-H···N8 2.12 Å,0.00
2,C1-C2-C3-N4 48°; N4-C5-N6-N7 -42°; C5-N6-N7-H26 -37°; C1-C2-C10-C11 -58°; C12-C13-S14-C15 -52°,6.85
3,C1-C2-C3-N4 67°; N4-C5-N6-N7 165°; C5-N6-N7-H26 84°; C1-C2-C10-C11 178°; C12-C13-S14-C15 73°,13.93
4,C1-C2-C3-N4 57°; N4-C5-N6-N7 165°; C5-N6-N7-H26 85°; C1-C2-C10-C11 180°; C12-C13-S14-C15 169°,14.43
5,C1-C2-C3-N4 48°; N4-C5-N6-N7 165°; C5-N6-N7-H26 -31°; C1-C2-C10-C11 -179°; C12-C13-S14-C15 179°,14.85

### C[C@@H](c1nc(NN)no1)[C@H]1CC[C@H](Sc2cc[nH]n2)C1

conformer,shape,energy above the lowest (kJ/mol)
1,C1-C2-C3-N4 47°; N4-C5-N6-N7 -171°; C5-N6-N7-H26 -84°; C1-C2-C10-C11 55°; C12-C13-S14-C15 -74°,0.00
2,C1-C2-C3-N4 54°; N4-C5-N6-N7 -164°; C5-N6-N7-H26 -83°; C1-C2-C10-C11 64°; C12-C13-S14-C15 173°,8.22
3,C1-C2-C3-N4 50°; N4-C5-N6-N7 164°; C5-N6-N7-H26 -29°; C1-C2-C10-C11 65°; C12-C13-S14-C15 180°,9.03
4,C1-C2-C3-N4 45°; N4-C5-N6-N7 -164°; C5-N6-N7-H26 -84°; C1-C2-C10-C11 67°; C12-C13-S14-C15 62°,12.58
5,C1-C2-C3-N4 57°; N4-C5-N6-N7 31°; C5-N6-N7-H26 -84°; C1-C2-C10-C11 64°; C12-C13-S14-C15 173°,14.38

### C[C@@H](c1nc(O)ccc1/C=N\O)C1CCCCC1

conformer,shape,energy above the lowest (kJ/mol)
1,C1-C2-C3-N4 68°; N4-C5-O6-H23 0°; C8-C9-C10-N11 38°; C10-N11-O12-H27 177°; C1-C2-C13-C14 -179°; C2 on C13 equatorial,0.00
2,C1-C2-C3-N4 61°; N4-C5-O6-H23 0°; C8-C9-C10-N11 -121°; C10-N11-O12-H27 178°; C1-C2-C13-C14 180°; C2 on C13 equatorial,1.65
3,C1-C2-C3-N4 45°; N4-C5-O6-H23 0°; C8-C9-C10-N11 43°; C10-N11-O12-H27 176°; C1-C2-C13-C14 -63°; C2 on C13 equatorial,3.68
4,C1-C2-C3-N4 33°; N4-C5-O6-H23 0°; C8-C9-C10-N11 -33°; C10-N11-O12-H27 -177°; C1-C2-C13-C14 72°; C2 on C13 equatorial,4.35
5,C1-C2-C3-N4 79°; N4-C5-O6-H23 0°; C8-C9-C10-N11 114°; C10-N11-O12-H27 -178°; C1-C2-C13-C14 -179°; C2 on C13 equatorial,6.27

### C[C@@H](c1nc(OCCC=O)n[nH]1)c1ncnc2ncnnc12

conformer,shape,energy above the lowest (kJ/mol)
1,C1-C2-C3-N4 -86°; N4-C5-O6-C7 -179°; C5-O6-C7-C8 -77°; O6-C7-C8-C9 -173°; C7-C8-C9-O10 0°; hydrogen bond N12-H···N14 2.20 Å,0.00
2,C1-C2-C3-N4 -86°; N4-C5-O6-C7 -177°; C5-O6-C7-C8 175°; O6-C7-C8-C9 -73°; C7-C8-C9-O10 -16°; hydrogen bond N12-H···N14 2.20 Å,1.42
3,C1-C2-C3-N4 31°; N4-C5-O6-C7 2°; C5-O6-C7-C8 77°; O6-C7-C8-C9 173°; C7-C8-C9-O10 1°,2.46
4,C1-C2-C3-N4 30°; N4-C5-O6-C7 -180°; C5-O6-C7-C8 -179°; O6-C7-C8-C9 65°; C7-C8-C9-O10 126°,3.61
5,C1-C2-C3-N4 29°; N4-C5-O6-C7 -179°; C5-O6-C7-C8 179°; O6-C7-C8-C9 -64°; C7-C8-C9-O10 -125°,3.67

### C[C@@H](c1nc[nH]n1)[C@@H](N(C)CC(=O)O)[Si](C)(C)c1nnc[nH]1

conformer,shape,energy above the lowest (kJ/mol)
1,C1-C2-C3-N4 -161°; C1-C2-C8-N9 157°; C2-C8-N9-C10 -20°; C8-N9-C11-C12 -147°; N9-C11-C12-O13 15°; hydrogen bond N22-H···O13 2.06 Å,0.00
2,C1-C2-C3-N4 63°; C1-C2-C8-N9 48°; C2-C8-N9-C10 55°; C8-N9-C11-C12 -73°; N9-C11-C12-O13 -19°; hydrogen bond N22-H···O13 1.91 Å,3.58
3,C1-C2-C3-N4 61°; C1-C2-C8-N9 60°; C2-C8-N9-C10 -98°; C8-N9-C11-C12 149°; N9-C11-C12-O13 158°; hydrogen bond O14-H···N19 1.87 Å,5.77
4,C1-C2-C3-N4 -127°; C1-C2-C8-N9 54°; C2-C8-N9-C10 -136°; C8-N9-C11-C12 -80°; N9-C11-C12-O13 -1°; hydrogen bond N22-H···N4 1.99 Å,10.62
5,C1-C2-C3-N4 77°; C1-C2-C8-N9 46°; C2-C8-N9-C10 -89°; C8-N9-C11-C12 133°; N9-C11-C12-O13 173°; hydrogen bond O14-H···N9 1.84 Å,11.20